**Conformers, calculated (isolated molecules, atoms numbered as in the SMILES, hydrogens last, machine-learned potential, ±0.004 eV)**

**Cc1ccccc1[C@@H](N)OC(=O)C1C[C@@H]2CCCC[C@H]2C1**

{"conformer": "1", "shape": "C6-C7-C8-N9 -77°; C7-C8-N9-H30 175°; C7-C8-O10-C11 80°; C8-O10-C11-O12 1°; O10-C11-C13-C14 -78°; C14 on C15 equatorial; C21 on C20 equatorial", "delta_e_ev": 0.000}
{"conformer": "2", "shape": "C6-C7-C8-N9 122°; C7-C8-N9-H30 -175°; C7-C8-O10-C11 80°; C8-O10-C11-O12 9°; O10-C11-C13-C14 76°; C14 on C15 equatorial; C21 on C20 equatorial", "delta_e_ev": 0.059}
{"conformer": "3", "shape": "C6-C7-C8-N9 119°; C7-C8-N9-H30 61°; C7-C8-O10-C11 84°; C8-O10-C11-O12 1°; O10-C11-C13-C14 -74°; C14 on C15 equatorial; C21 on C20 equatorial", "delta_e_ev": 0.076}
{"conformer": "4", "shape": "C6-C7-C8-N9 -60°; C7-C8-N9-H30 -157°; C7-C8-O10-C11 76°; C8-O10-C11-O12 6°; O10-C11-C13-C14 -158°; C14 on C15 equatorial; C21 on C20 equatorial", "delta_e_ev": 0.081}
{"conformer": "5", "shape": "C6-C7-C8-N9 116°; C7-C8-N9-H30 -40°; C7-C8-O10-C11 81°; C8-O10-C11-O12 6°; O10-C11-C13-C14 -152°; C14 on C15 equatorial; C21 on C20 equatorial", "delta_e_ev": 0.121}

**Cc1ccccc1[C@@H](N)OC(=O)[C@@H]1C[C@H]2CCCC[C@H]2C1**

{"conformer": "1", "shape": "C6-C7-C8-N9 -3°; C7-C8-N9-H30 -174°; C7-C8-O10-C11 163°; C8-O10-C11-O12 -1°; O10-C11-C13-C14 -71°; C14 on C15 equatorial; C21 on C20 axial", "delta_e_ev": 0.000}
{"conformer": "2", "shape": "C6-C7-C8-N9 -6°; C7-C8-N9-H30 -173°; C7-C8-O10-C11 158°; C8-O10-C11-O12 -1°; O10-C11-C13-C14 162°; C14 on C15 equatorial; C21 on C20 axial", "delta_e_ev": 0.037}
{"conformer": "3", "shape": "C6-C7-C8-N9 -59°; C7-C8-N9-H30 -36°; C7-C8-O10-C11 78°; C8-O10-C11-O12 7°; O10-C11-C13-C14 80°; C14 on C15 equatorial; C21 on C20 axial", "delta_e_ev": 0.147}
{"conformer": "4", "shape": "C6-C7-C8-N9 -76°; C7-C8-N9-H30 175°; C7-C8-O10-C11 80°; C8-O10-C11-O12 1°; O10-C11-C13-C14 -100°", "delta_e_ev": 0.196}
{"conformer": "5", "shape": "C6-C7-C8-N9 -73°; C7-C8-N9-H30 53°; C7-C8-O10-C11 78°; C8-O10-C11-O12 4°; O10-C11-C13-C14 68°", "delta_e_ev": 0.207}

**Cc1cc(/C=N/O)nc2noc(C#N)c12**

{"conformer": "1", "shape": "C3-C4-C5-N6 1°; C5-N6-O7-H21 -180°", "delta_e_ev": 0.000}
{"conformer": "2", "shape": "C3-C4-C5-N6 -180°; C5-N6-O7-H21 -180°", "delta_e_ev": 0.226}